## Calculated tautomers (isolated molecules, 298.15 K, ±1.4 kJ/mol)

| tautomer A | tautomer B | ΔH (A to B) (kJ/mol) | ΔG (A to B) (kJ/mol) | B at equilibrium (%) |
| --- | --- | --- | --- | --- |
| O=C1COC=C1Cl | Oc1cocc1Cl | 14 | 14 | <1 |
| O=C1COC=C1F | Oc1cocc1F | 13 | 13 | <1 |